**Geometry and vibrations of N#Cc1ccnc2[nH]cc(F)c12, C8H4FN3, computed (gas phase, Å, at the energy minimum)**

Vibrational wavenumbers, cm⁻¹: 93, 117, 191, 220, 261, 318, 386, 420, 452, 505, 551, 566, 601, 606, 640, 660, 744, 793, 796, 848, 849, 972, 1037, 1075, 1099, 1132, 1260, 1275, 1313, 1339, 1387, 1426, 1483, 1539, 1604, 1628, 1653, 2284, 3192, 3222, 3285, 3686
Zero-point energy: 2.945 eV
Entropy at 298.15 K (vibrations below 60 cm^-1 counted as 60): 389.1 J/(mol K)
Rotational constants (GHz): 1.268, 1.117, 0.594

16
N#Cc1ccnc2[nH]cc(F)c12
N 2.697 1.807 1.893
C 2.032 1.062 1.308
C 1.228 0.124 0.582
C 1.716 -1.140 0.275
C 0.918 -2.043 -0.440
N -0.317 -1.782 -0.867
C -0.763 -0.571 -0.562
N -1.991 -0.081 -0.896
C -2.115 1.209 -0.419
C -0.957 1.540 0.221
F -0.703 2.702 0.813
C -0.067 0.436 0.153
H 2.709 -1.428 0.585
H 1.304 -3.025 -0.675
H -2.684 -0.596 -1.406
H -3.008 1.788 -0.565